**Effects of one substituent (computed, isolated molecules, 298.15 K, machine-learned potential, ±2 kJ/mol)**

Bond dissociation enthalpy

substituent: molecule; product; bond dissociation enthalpy (kJ/mol)
- acetamido: CC(=O)CC(=O)Nc1cccc(NC(C)=O)c1; CC(=O)CC(=O)[N]c1cccc(NC(C)=O)c1 + [H]; 411.4
- isopropyl: CC(=O)CC(=O)Nc1cccc(C(C)C)c1; CC(=O)CC(=O)[N]c1cccc(C(C)C)c1 + [H]; 411.7
- amino: CC(=O)CC(=O)Nc1cccc(N)c1; CC(=O)CC(=O)[N]c1cccc(N)c1 + [H]; 414.7
- cyclopropyl: CC(=O)CC(=O)Nc1cccc(C2CC2)c1; CC(=O)CC(=O)[N]c1cccc(C2CC2)c1 + [H]; 416.7
- trifluoromethyl: CC(=O)CC(=O)Nc1cccc(C(F)(F)F)c1; CC(=O)CC(=O)[N]c1cccc(C(F)(F)F)c1 + [H]; 420.2

Imine formation with methylamine with CN

substituent: molecule; product; reaction enthalpy (kJ/mol)
- ethynyl: C#CCC(=O)CC=C; C#CCC(CC=C)=NC + O; -4.8
- 2-thienyl: C=CCC(=O)Cc1cccs1; C=CCC(Cc1cccs1)=NC + O; -3.9
- H: C=CCC(C)=O; C=CCC(C)=NC + O; -2.3
- ethyl: C=CCC(=O)CCC; C=CCC(CCC)=NC + O; 0.3
- tert-butyl: C=CCC(=O)CC(C)(C)C; C=CCC(CC(C)(C)C)=NC + O; 1.1